Calculated bond dissociation enthalpy by substituent (gas phase, 298.15 K, machine-learned potential, ±0.03 eV)

substituent	molecule	product	bond dissociation enthalpy (eV)
acetyl	CC(=O)C(N)(C#N)CCc1ccccc1	CC(=O)C(N)(C#N)[CH]Cc1ccccc1 + [H]	4.278
4-pyridyl	N#CC(N)(CCc1ccccc1)c1ccncc1	N#CC(N)([CH]Cc1ccccc1)c1ccncc1 + [H]	4.310
allyl	C=CCC(N)(C#N)CCc1ccccc1	C=CCC(N)(C#N)[CH]Cc1ccccc1 + [H]	4.321
2-furyl	N#CC(N)(CCc1ccccc1)c1ccco1	N#CC(N)([CH]Cc1ccccc1)c1ccco1 + [H]	4.377
H	N#CC(N)CCc1ccccc1	N#CC(N)[CH]Cc1ccccc1 + [H]	4.378
fluoro	N#CC(N)(F)CCc1ccccc1	N#CC(N)(F)[CH]Cc1ccccc1 + [H]	4.379